Enthalpies of isomers of C10H18OSi (calculated, gas phase, 298.15 K, machine-learned potential, ±0.9 kJ/mol)

isomer                       relative enthalpy (kJ/mol)
CC(=O)C/C=C\C=C/[Si](C)(C)C  12.3
CC(=O)C/C=C/C=C\[Si](C)(C)C  7.2
CC(=O)C/C=C/C=C/[Si](C)(C)C  0.0
CC(=O)C/C=C\C=C\[Si](C)(C)C  3.8